# Calculated enthalpies of isomers of C7H9FN2 (isolated molecules, 298.15 K, from a machine-learned potential, ±0.02 eV)

isomer: enthalpy above the lowest of these (eV)
- CC(C)c1cnc(F)nc1: 0.000
- CC(C)c1ncc(F)cn1: 0.298
- CN(C)c1cncc(F)c1: 0.856
- C=C[C@H](CF)N/C=C\C#N: 1.586